## Conformers, computed (isolated molecules, atoms numbered as in the SMILES, hydrogens last, from a machine-learned potential, ±0.1 kcal/mol)

### N[C@]1(O)N[C@H]1C(=O)N[C@@H]1CNCO1

conformer: shape | relative energy (kcal/mol)
1: H14-N1-C2-O3 52°; N1-C2-O3-H16 172°; N4-C5-C6-O7 170°; C5-C6-N8-C9 144°; C6-N8-C9-C10 52°; hydrogen bond O3-H···O13 2.12 Å; hydrogen bond N8-H···N4 2.10 Å; hydrogen bond N11-H···O7 2.13 Å | 0.00
2: H14-N1-C2-O3 51°; N1-C2-O3-H16 180°; N4-C5-C6-O7 -174°; C5-C6-N8-C9 -171°; C6-N8-C9-C10 -80° | 2.22
3: H14-N1-C2-O3 58°; N1-C2-O3-H16 172°; N4-C5-C6-O7 43°; C5-C6-N8-C9 -171°; C6-N8-C9-C10 -77°; hydrogen bond O3-H···O7 1.88 Å | 2.42
4: H14-N1-C2-O3 53°; N1-C2-O3-H16 164°; N4-C5-C6-O7 169°; C5-C6-N8-C9 145°; C6-N8-C9-C10 64°; hydrogen bond O3-H···O13 2.20 Å; hydrogen bond N8-H···N4 2.10 Å | 3.20
5: H14-N1-C2-O3 -57°; N1-C2-O3-H16 172°; N4-C5-C6-O7 43°; C5-C6-N8-C9 -174°; C6-N8-C9-C10 -66°; hydrogen bond O3-H···O7 1.88 Å | 3.29

### N[C@]1(O)N[C@@H]1C(=O)N[C@H]1CNCO1

1: H14-N1-C2-O3 164°; N1-C2-O3-H16 -34°; N4-C5-C6-O7 -167°; C5-C6-N8-C9 -165°; C6-N8-C9-C10 -60°; hydrogen bond N8-H···N4 2.17 Å | 0.00
2: H14-N1-C2-O3 71°; N1-C2-O3-H16 41°; N4-C5-C6-O7 172°; C5-C6-N8-C9 172°; C6-N8-C9-C10 67° | 0.54
3: H14-N1-C2-O3 48°; N1-C2-O3-H16 64°; N4-C5-C6-O7 -169°; C5-C6-N8-C9 -164°; C6-N8-C9-C10 58°; hydrogen bond N8-H···N4 2.23 Å | 0.77
4: H14-N1-C2-O3 55°; N1-C2-O3-H16 -147°; N4-C5-C6-O7 -19°; C5-C6-N8-C9 171°; C6-N8-C9-C10 67°; hydrogen bond N1-H···O7 2.21 Å | 1.04
5: H14-N1-C2-O3 71°; N1-C2-O3-H16 41°; N4-C5-C6-O7 177°; C5-C6-N8-C9 172°; C6-N8-C9-C10 114°; hydrogen bond N8-H···N4 2.23 Å | 1.53

### CC[C@H]1C=C(c2ccc(C)cc2)C1

1: C1-C2-C3-C4 -173°; C4-C5-C6-C7 -179° | 0.00
2: C1-C2-C3-C4 -45°; C4-C5-C6-C7 -179° | 0.90

### O=[N+]([O-])c1ccc(-c2cccc(CF)c2)cc1

1: O1-N2-C4-C5 -180°; C6-C7-C8-C9 -38°; C11-C12-C13-F14 -174° | 0.00
2: O1-N2-C4-C5 -180°; C6-C7-C8-C9 -142°; C11-C12-C13-F14 -160° | 0.10
3: O1-N2-C4-C5 3°; C6-C7-C8-C9 39°; C11-C12-C13-F14 14° | 0.21

### O=C(COCc1ccccc1CO[C@H]1CO1)c1ccnnc1

1: O1-C2-C3-O4 -137°; C2-C3-O4-C5 73°; C3-O4-C5-C6 -81°; O4-C5-C6-C7 -63°; C10-C11-C12-O13 -115° | 0.00
2: O1-C2-C3-O4 167°; C2-C3-O4-C5 -172°; C3-O4-C5-C6 -173°; O4-C5-C6-C7 110°; C10-C11-C12-O13 -46° | 0.78
3: O1-C2-C3-O4 -5°; C2-C3-O4-C5 79°; C3-O4-C5-C6 69°; O4-C5-C6-C7 54°; C10-C11-C12-O13 -110° | 1.27
4: O1-C2-C3-O4 -127°; C2-C3-O4-C5 176°; C3-O4-C5-C6 -157°; O4-C5-C6-C7 -88°; C10-C11-C12-O13 131° | 1.77
5: O1-C2-C3-O4 -52°; C2-C3-O4-C5 -88°; C3-O4-C5-C6 62°; O4-C5-C6-C7 -117°; C10-C11-C12-O13 -122° | 2.02

### O=S(=O)(Nc1[nH]nc2c1CCCCC2)[C@H]1CC[C@H](O)C1

1: O1-S2-N4-C5 172°; S2-N4-C5-N6 54°; O1-S2-C15-C16 -53°; C17-C18-O19-H39 170° | 0.00
2: O1-S2-N4-C5 57°; S2-N4-C5-N6 -58°; O1-S2-C15-C16 62°; C17-C18-O19-H39 73° | 0.02
3: O1-S2-N4-C5 172°; S2-N4-C5-N6 56°; O1-S2-C15-C16 -53°; C17-C18-O19-H39 171° | 0.36
4: O1-S2-N4-C5 58°; S2-N4-C5-N6 -60°; O1-S2-C15-C16 61°; C17-C18-O19-H39 166° | 0.58
5: O1-S2-N4-C5 171°; S2-N4-C5-N6 55°; O1-S2-C15-C16 -54°; C17-C18-O19-H39 73° | 0.61